**Enthalpies of isomers of C3H6ClNO (calculated, isolated molecules, 298.15 K, ±0.7 kJ/mol)**

isomer	ΔH relative to the lowest isomer listed (kJ/mol)
O[C@@H]1N[C@@H]1CCl	0
O[C@@H]1N[C@H]1CCl	1